A relaxed molecule, computed positions (Å). Atoms in the order of the SMILES, hydrogens last

Positions:
N1 2.967 3.870 -0.386
C2 2.371 2.878 -0.353
C3 1.636 1.646 -0.318
C4 1.146 1.094 -1.506
C5 0.441 -0.096 -1.468
C6 0.221 -0.757 -0.258
C7 -0.559 -2.036 -0.219
S8 -2.331 -1.798 -0.530
C9 -2.707 -0.660 0.788
Cl10 -2.527 -1.359 2.428
C11 0.711 -0.196 0.921
C12 1.417 1.000 0.897
H13 1.320 1.603 -2.443
H14 0.049 -0.517 -2.384
H15 -0.442 -2.538 0.739
H16 -0.237 -2.717 -1.006
H17 -3.745 -0.364 0.671
H18 -2.059 0.211 0.752
H19 0.533 -0.697 1.863
H20 1.795 1.435 1.811

SMILES: N#Cc1ccc(CSCCl)cc1